Bond strengths, calculated (isolated molecules, 298.15 K, some bonds left out, machine-learned potential, ±0.5 kcal/mol)

**C#CCC=CC(=O)CBr**

| bond | radicals formed | bond dissociation enthalpy (kcal/mol) |
| --- | --- | --- |
| C-C | [C]#C + [CH2]C=CC(=O)CBr | 107.0 |
| C-C | C#C[CH2] + [CH]=CC(=O)CBr | 90.7 |
| C-C | [CH]=CCC#C + O=[C]CBr | 97.1 |
| C-C | C#CCC=C[C]=O + [CH2]Br | 81.1 |
| C-Br | C#CCC=CC([CH2])=O + bromine atom ([Br]) | 62.2 |
| C-H | [C]#CCC=CC(=O)CBr + hydrogen atom ([H]) | 133.6 |
| C-H | C#C[CH]C=CC(=O)CBr + hydrogen atom ([H]) | 76.9 |
| C-H | C#CC[C]=CC(=O)CBr + hydrogen atom ([H]) | 109.6 |
| C-H | C#CCC=CC(=O)[CH]Br + hydrogen atom ([H]) | 91.1 |

**C#CCC=CC(=O)CC#N**

| bond | radicals formed | bond dissociation enthalpy (kcal/mol) |
| --- | --- | --- |
| C-C | [C]#C + [CH2]C=CC(=O)CC#N | 106.5 |
| C-C | C#C[CH2] + [CH]=CC(=O)CC#N | 90.6 |
| C-C | [CH]=CCC#C + N#CC[C]=O | 99.9 |
| C-C | C#CCC=C[C]=O + [CH2]C#N | 74.4 |
| C-C | C#CCC=CC([CH2])=O + [C]#N | 111.9 |
| C-H | [C]#CCC=CC(=O)CC#N + hydrogen atom ([H]) | 133.8 |
| C-H | C#C[CH]C=CC(=O)CC#N + hydrogen atom ([H]) | 76.6 |
| C-H | C#CC[C]=CC(=O)CC#N + hydrogen atom ([H]) | 108.9 |
| C-H | C#CCC=[C]C(=O)CC#N + hydrogen atom ([H]) | 113.4 |
| C-H | C#CCC=CC(=O)[CH]C#N + hydrogen atom ([H]) | 90.0 |

**C#CCC=CC(=O)CC(C)(C)C**

| bond | radicals formed | bond dissociation enthalpy (kcal/mol) |
| --- | --- | --- |
| C-C | [C]#C + [CH2]C=CC(=O)CC(C)(C)C | 107.3 |
| C-C | C#C[CH2] + [CH]=CC(=O)CC(C)(C)C | 90.0 |
| C-C | [CH]=CCC#C + CC(C)(C)C[C]=O | 96.4 |
| C-C | C#CCC=C[C]=O + [CH2]C(C)(C)C | 83.4 |
| C-C | C#CCC=CC([CH2])=O + tert-butyl radical (C[C](C)C) | 80.0 |
| C-C | C#CCC=CC(=O)C[C](C)C + methyl radical ([CH3]) | 86.1 |
| C-H | [C]#CCC=CC(=O)CC(C)(C)C + hydrogen atom ([H]) | 133.4 |
| C-H | C#C[CH]C=CC(=O)CC(C)(C)C + hydrogen atom ([H]) | 76.9 |
| C-H | C#CC[C]=CC(=O)CC(C)(C)C + hydrogen atom ([H]) | 109.2 |
| C-H | C#CCC=[C]C(=O)CC(C)(C)C + hydrogen atom ([H]) | 109.6 |
| C-H | C#CCC=CC(=O)[CH]C(C)(C)C + hydrogen atom ([H]) | 91.7 |
| C-H | C#CCC=CC(=O)CC([CH2])(C)C + hydrogen atom ([H]) | 102.3 |

**C#CCC=CC(=O)CC=O**

| bond | radicals formed | bond dissociation enthalpy (kcal/mol) |
| --- | --- | --- |
| C-C | [C]#C + [CH2]C=CC(=O)CC=O | 107.4 |
| C-C | C#C[CH2] + [CH]=CC(=O)CC=O | 90.4 |
| C-C | [CH]=CCC#C + O=[C]CC=O | 98.4 |
| C-C | C#CCC=C[C]=O + [CH2]C=O | 75.2 |
| C-C | C#CCC=CC([CH2])=O + formyl radical ([CH]=O) | 75.9 |
| C-H | [C]#CCC=CC(=O)CC=O + hydrogen atom ([H]) | 133.7 |
| C-H | C#C[CH]C=CC(=O)CC=O + hydrogen atom ([H]) | 77.2 |
| C-H | C#CC[C]=CC(=O)CC=O + hydrogen atom ([H]) | 109.5 |
| C-H | C#CCC=[C]C(=O)CC=O + hydrogen atom ([H]) | 110.9 |
| C-H | C#CCC=CC(=O)[CH]C=O + hydrogen atom ([H]) | 89.5 |
| C-H | C#CCC=CC(=O)C[C]=O + hydrogen atom ([H]) | 89.8 |

**C#CCC=CC(=O)CCC**

| bond | radicals formed | bond dissociation enthalpy (kcal/mol) |
| --- | --- | --- |
| C-C | [C]#C + [CH2]C=CC(=O)CCC | 107.5 |
| C-C | C#C[CH2] + [CH]=CC(=O)CCC | 89.9 |
| C-C | [CH]=CCC#C + CCC[C]=O | 97.4 |
| C-C | C#CCC=C[C]=O + [CH2]CC | 83.8 |
| C-C | C#CCC=CC([CH2])=O + ethyl radical ([CH2]C) | 83.0 |
| C-C | C#CCC=CC(=O)C[CH2] + methyl radical ([CH3]) | 89.3 |
| C-H | [C]#CCC=CC(=O)CCC + hydrogen atom ([H]) | 133.5 |
| C-H | C#C[CH]C=CC(=O)CCC + hydrogen atom ([H]) | 77.1 |
| C-H | C#CC[C]=CC(=O)CCC + hydrogen atom ([H]) | 109.4 |
| C-H | C#CCC=[C]C(=O)CCC + hydrogen atom ([H]) | 110.7 |
| C-H | C#CCC=CC(=O)[CH]CC + hydrogen atom ([H]) | 91.2 |
| C-H | C#CCC=CC(=O)C[CH]C + hydrogen atom ([H]) | 98.7 |
| C-H | C#CCC=CC(=O)CC[CH2] + hydrogen atom ([H]) | 101.7 |

**C#CCC=CC(=O)CCN**

| bond | radicals formed | bond dissociation enthalpy (kcal/mol) |
| --- | --- | --- |
| C-C | [C]#C + [CH2]C=CC(=O)CCN | 107.9 |
| C-C | C#C[CH2] + [CH]=CC(=O)CCN | 90.0 |
| C-C | [CH]=CCC#C + NCC[C]=O | 98.0 |
| C-C | C#CCC=C[C]=O + [CH2]CN | 85.4 |
| C-C | C#CCC=CC([CH2])=O + [CH2]N | 77.7 |
| C-N | C#CCC=CC(=O)C[CH2] + amino radical ([NH2]) | 86.7 |
| C-H | [C]#CCC=CC(=O)CCN + hydrogen atom ([H]) | 133.5 |
| C-H | C#C[CH]C=CC(=O)CCN + hydrogen atom ([H]) | 77.0 |
| C-H | C#CC[C]=CC(=O)CCN + hydrogen atom ([H]) | 109.3 |
| C-H | C#CCC=[C]C(=O)CCN + hydrogen atom ([H]) | 112.4 |
| C-H | C#CCC=CC(=O)[CH]CN + hydrogen atom ([H]) | 93.8 |
| C-H | C#CCC=CC(=O)C[CH]N + hydrogen atom ([H]) | 92.0 |
| N-H | C#CCC=CC(=O)CC[NH] + hydrogen atom ([H]) | 100.8 |

**C#CCC=CC(=O)CF**

| bond | radicals formed | bond dissociation enthalpy (kcal/mol) |
| --- | --- | --- |
| C-C | [C]#C + [CH2]C=CC(=O)CF | 106.4 |
| C-C | C#C[CH2] + [CH]=CC(=O)CF | 91.4 |
| C-C | [CH]=CCC#C + O=[C]CF | 98.6 |
| C-C | C#CCC=C[C]=O + [CH2]F | 82.6 |
| C-F | C#CCC=CC([CH2])=O + fluorine atom ([F]) | 103.5 |
| C-H | [C]#CCC=CC(=O)CF + hydrogen atom ([H]) | 133.6 |
| C-H | C#C[CH]C=CC(=O)CF + hydrogen atom ([H]) | 76.5 |
| C-H | C#CC[C]=CC(=O)CF + hydrogen atom ([H]) | 110.6 |
| C-H | C#CCC=[C]C(=O)CF + hydrogen atom ([H]) | 110.5 |
| C-H | C#CCC=CC(=O)[CH]F + hydrogen atom ([H]) | 90.3 |

**C#CCC=CC(=O)CN(C)C**

| bond | radicals formed | bond dissociation enthalpy (kcal/mol) |
| --- | --- | --- |
| C-C | [C]#C + [CH2]C=CC(=O)CN(C)C | 106.8 |
| C-C | C#C[CH2] + [CH]=CC(=O)CN(C)C | 90.2 |
| C-C | [CH]=CCC#C + CN(C)C[C]=O | 96.1 |
| C-C | C#CCC=C[C]=O + [CH2]N(C)C | 74.6 |
| C-N | C#CCC=CC([CH2])=O + C[N]C | 72.6 |
| C-N | C#CCC=CC(=O)C[N]C + methyl radical ([CH3]) | 80.0 |
| C-H | [C]#CCC=CC(=O)CN(C)C + hydrogen atom ([H]) | 133.5 |
| C-H | C#C[CH]C=CC(=O)CN(C)C + hydrogen atom ([H]) | 76.6 |
| C-H | C#CC[C]=CC(=O)CN(C)C + hydrogen atom ([H]) | 109.9 |
| C-H | C#CCC=[C]C(=O)CN(C)C + hydrogen atom ([H]) | 110.4 |
| C-H | C#CCC=CC(=O)[CH]N(C)C + hydrogen atom ([H]) | 75.9 |
| C-H | C#CCC=CC(=O)CN([CH2])C + hydrogen atom ([H]) | 93.5 |